Relaxed molecules, calculated positions (Å). Atoms in the order of the SMILES, hydrogens last

atom x y z
C1 1.218 1.036 -2.010
C2 0.385 0.581 -1.068
C3 0.774 0.317 0.311
C4 -0.052 0.016 1.322
C5 0.429 -0.219 2.717
O6 -0.173 0.674 3.643
S7 -1.338 0.392 -1.550
C8 -1.318 -1.409 -1.598
O9 -1.446 0.836 -2.958
H10 2.261 1.207 -1.784
H11 0.846 1.247 -3.004
H12 1.840 0.386 0.510
H13 -1.125 -0.032 1.173
H14 0.147 -1.214 3.058
H15 1.520 -0.149 2.750
H16 0.001 1.569 3.344
H17 -0.601 -1.706 -2.359
H18 -2.322 -1.723 -1.874
H19 -1.047 -1.805 -0.622

Bonds of each atom but hydrogen, with their lengths:
C1: C2 1.337, H10 1.081, H11 1.082
C2: C1 1.337, C3 1.457, S7 1.799
C3: C2 1.457, C4 1.340, H12 1.087
C4: C3 1.340, C5 1.494, H13 1.084
C5: C4 1.494, O6 1.420, H14 1.089, H15 1.094
O6: C5 1.420, H16 0.960
S7: C2 1.799, C8 1.802, O9 1.480
C8: S7 1.802, H17 1.087, H18 1.088, H19 1.088
O9: S7 1.480

Double bonds: C1=C2, C3=C4, S7=O9

SMILES: C=C(/C=C/CO)[S@](C)=O

---

atom x y z
C1 0.611 2.708 0.835
C2 0.964 1.433 0.136
O3 1.466 1.342 -0.956
O4 0.635 0.363 0.890
C5 0.913 -0.921 0.318
C6 -0.273 -1.434 -0.491
C7 -0.528 -0.585 -1.715
O8 -1.566 0.005 -1.897
C9 -1.525 -1.555 0.351
F10 -1.277 -2.445 1.390
H11 0.979 3.549 0.258
H12 -0.471 2.772 0.931
H13 1.036 2.714 1.835
H14 1.083 -1.578 1.165
H15 1.808 -0.860 -0.298
H16 0.012 -2.430 -0.851
H17 0.292 -0.539 -2.448
H18 -1.803 -0.599 0.786
H19 -2.356 -1.939 -0.234

Bonds of each atom but hydrogen, with their lengths:
C1: C2 1.496, H11 1.084, H12 1.088, H13 1.087
C2: C1 1.496, O3 1.205, O4 1.350
O3: C2 1.205
O4: C2 1.350, C5 1.433
C5: O4 1.433, C6 1.525, H14 1.085, H15 1.088
C6: C5 1.525, C7 1.511, C9 1.514, H16 1.097
C7: C6 1.511, O8 1.208, H17 1.101
O8: C7 1.208
C9: C6 1.514, F10 1.390, H18 1.086, H19 1.086
F10: C9 1.390

Double bonds: C2=O3, C7=O8

SMILES: CC(=O)OC[C@H](C=O)CF

---

atom x y z
F1 -7.292 -0.430 -0.133
C2 -6.013 -0.023 -0.158
C3 -5.739 1.329 -0.234
C4 -4.411 1.733 -0.260
C5 -3.362 0.809 -0.208
C6 -1.986 1.302 -0.234
C7 -0.862 0.571 -0.105
C8 0.450 1.171 -0.145
C9 1.640 0.535 -0.022
C10 1.801 -0.886 0.181
C11 2.963 -1.568 0.311
C12 4.320 -1.095 0.277
C13 5.492 -1.791 0.400
C14 6.549 -0.842 0.283
C15 5.950 0.361 0.097
O16 4.597 0.229 0.090
C17 -3.687 -0.553 -0.137
C18 -5.007 -0.975 -0.111
H19 -6.551 2.041 -0.270
H20 -4.179 2.787 -0.319
H21 -1.881 2.375 -0.364
H22 -0.934 -0.499 0.040
H23 0.469 2.245 -0.291
H24 2.537 1.132 -0.074
H25 0.900 -1.482 0.238
H26 2.898 -2.638 0.462
H27 5.575 -2.852 0.556
H28 7.607 -1.026 0.329
H29 6.323 1.358 -0.038
H30 -2.903 -1.296 -0.104
H31 -5.265 -2.021 -0.057

Bonds of each atom but hydrogen, with their lengths:
F1: C2 1.342
C2: F1 1.342, C3 1.382, C18 1.386
C3: C2 1.382, C4 1.388, H19 1.081
C4: C3 1.388, C5 1.399, H20 1.081
C5: C4 1.399, C6 1.462, C17 1.402
C6: C5 1.462, C7 1.347, H21 1.086
C7: C6 1.347, C8 1.443, H22 1.082
C8: C7 1.443, C9 1.355, H23 1.084
C9: C8 1.355, C10 1.444, H24 1.079
C10: C9 1.444, C11 1.354, H25 1.082
C11: C10 1.354, C12 1.437, H26 1.083
C12: C11 1.437, C13 1.369, O16 1.366
C13: C12 1.369, C14 1.425, H27 1.076
C14: C13 1.425, C15 1.357, H28 1.075
C15: C14 1.357, O16 1.359, H29 1.073
O16: C12 1.366, C15 1.359
C17: C5 1.402, C18 1.386, H30 1.081
C18: C2 1.386, C17 1.386, H31 1.079

Double bonds: C6=C7, C8=C9, C10=C11
Aromatic bonds: C2:C3, C2:C18, C3:C4, C4:C5, C5:C17, C12:C13, C12:O16, C13:C14, C14:C15, C15:O16, C17:C18

SMILES: Fc1ccc(/C=C/C=C\C=C/c2ccco2)cc1

---

atom x y z
C1 0.131 1.179 0.133
Si2 0.344 -0.660 0.284
S3 -0.481 -1.709 -1.383
H4 -0.927 1.442 0.101
H5 0.580 1.687 0.987
H6 0.599 1.548 -0.778
H7 1.768 -1.039 0.268
H8 -0.274 -1.136 1.537
H9 -1.739 -1.312 -1.149

Bonds of each atom but hydrogen, with their lengths:
C1: Si2 1.857, H4 1.091, H5 1.090, H6 1.089
Si2: C1 1.857, S3 2.135, H7 1.474, H8 1.476
S3: Si2 2.135, H9 1.340

SMILES: C[SiH2]S

---

atom x y z
C1 2.443 0.489 -0.401
C2 1.423 -0.151 -0.354
C3 0.163 -0.886 -0.290
C4 -0.986 -0.081 0.300
N5 -1.900 -0.560 1.050
N6 -1.043 1.222 -0.124
H7 3.353 1.036 -0.440
H8 -0.125 -1.186 -1.300
H9 0.291 -1.792 0.299
H10 -1.740 -1.546 1.220
H11 -1.713 1.787 0.369
H12 -0.166 1.667 -0.330

Bonds of each atom but hydrogen, with their lengths:
C1: C2 1.205, H7 1.062
C2: C1 1.205, C3 1.460
C3: C2 1.460, C4 1.522, H8 1.092, H9 1.088
C4: C3 1.522, N5 1.276, N6 1.371
N5: C4 1.276, H10 1.013
N6: C4 1.371, H11 1.006, H12 1.005

Double bond: C4=N5
Triple bond: C1#C2

SMILES: C#CCC(=N)N

---

atom x y z
C1 -2.452 -1.005 0.819
C2 -1.498 -1.044 -0.120
Si3 0.192 -1.689 0.260
O4 1.352 -0.552 -0.014
C5 1.275 0.759 0.495
C6 1.489 1.750 -0.642
C7 0.427 1.645 -1.642
N8 -0.431 1.540 -2.410
H9 -2.260 -1.346 1.830
H10 -3.449 -0.638 0.614
H11 -1.737 -0.679 -1.113
H12 0.585 -2.819 -0.595
H13 0.183 -2.090 1.685
H14 0.310 0.952 0.971
H15 2.059 0.904 1.240
H16 1.511 2.769 -0.254
H17 2.443 1.546 -1.125

Bonds of each atom but hydrogen, with their lengths:
C1: C2 1.339, H9 1.084, H10 1.082
C2: C1 1.339, Si3 1.848, H11 1.085
Si3: C2 1.848, O4 1.647, H12 1.471, H13 1.480
O4: Si3 1.647, C5 1.408
C5: O4 1.408, C6 1.523, H14 1.093, H15 1.091
C6: C5 1.523, C7 1.462, H16 1.091, H17 1.089
C7: C6 1.462, N8 1.156
N8: C7 1.156

Double bond: C1=C2
Triple bond: C7#N8

SMILES: C=C[SiH2]OCCC#N